Reaction enthalpies from bond strengths (computed, gas phase, 298.15 K, bond dissociation enthalpies in kcal/mol, ±0.4 kcal/mol)

C=CCCF + chloromethane, CCl -> fluoromethane, CF + C=CCCCl; broken F-C in C=CCCF 113.1, C-Cl in chloromethane, CCl 83.6; formed F-C in fluoromethane, CF 110.3, C-Cl in C=CCCCl 84.9; ΔH 196.7 - 195.2 = 1.5 kcal/mol